Enthalpies of homolysis (computed, isolated molecules, 298.15 K, ±0.5 kcal/mol)

CSC1CCN(S)C(=O)C1:

| bond | radicals formed | enthalpy of homolysis (kcal/mol) |
| --- | --- | --- |
| C-S | [CH3] + O=C1CC([S])CCN1S | 74.5 |
| C-S | C[S] + O=C1C[CH]CCN1S | 72.1 |
| N-S | CSC1CC[N]C(=O)C1 + [SH] | 68.9 |
| C-H | [CH2]SC1CCN(S)C(=O)C1 + [H] | 93.7 |
| C-H | CS[C]1CCN(S)C(=O)C1 + [H] | 92.2 |
| C-H | CSC1[CH]CN(S)C(=O)C1 + [H] | 99.0 |
| C-H | CSC1C[CH]N(S)C(=O)C1 + [H] | 92.0 |
| S-H | CSC1CCN([S])C(=O)C1 + [H] | 75.9 |
| C-H | CSC1[CH]C(=O)N(S)CC1 + [H] | 92.8 |

CC(=O)OCC(=O)c1cccc([N+](=O)[O-])c1:

| bond | radicals formed | enthalpy of homolysis (kcal/mol) |
| --- | --- | --- |
| C-C | [CH3] + O=[C]OCC(=O)c1cccc([N+](=O)[O-])c1 | 96.6 |
| C-O | C[C]=O + [O]CC(=O)c1cccc([N+](=O)[O-])c1 | 101.0 |
| C-O | CC([O])=O + [CH2]C(=O)c1cccc([N+](=O)[O-])c1 | 80.9 |
| C-C | [CH2]OC(C)=O + O=[C]c1cccc([N+](=O)[O-])c1 | 82.8 |
| C-C | CC(=O)OC[C]=O + O=[N+]([O-])c1c[c]ccc1 | 98.2 |
| C-H | [CH2]C(=O)OCC(=O)c1cccc([N+](=O)[O-])c1 + [H] | 98.8 |
| C-H | CC(=O)O[CH]C(=O)c1cccc([N+](=O)[O-])c1 + [H] | 90.1 |
| C-H | CC(=O)OCC(=O)c1[c]ccc([N+](=O)[O-])c1 + [H] | 113.0 |
| C-H | CC(=O)OCC(=O)c1c[c]cc([N+](=O)[O-])c1 + [H] | 113.7 |
| C-H | CC(=O)OCC(=O)c1cc[c]c([N+](=O)[O-])c1 + [H] | 115.8 |
| C-H | CC(=O)OCC(=O)c1[c]c([N+](=O)[O-])ccc1 + [H] | 114.4 |
| C-N | CC(=O)OCC(=O)c1c[c]ccc1 + O=[N+][O-] | 72.7 |

O=Cc1ccccc1C=O:

| bond | radicals formed | enthalpy of homolysis (kcal/mol) |
| --- | --- | --- |
| C-C | [CH]=O + O=Cc1[c]cccc1 | 95.4 |
| C-H | O=[C]c1ccccc1C=O + [H] | 89.2 |
| C-H | O=Cc1[c]cccc1C=O + [H] | 113.4 |
| C-H | O=Cc1c[c]ccc1C=O + [H] | 112.9 |

C#Cc1c[nH]c(C(C)C)n1:

| bond | radicals formed | enthalpy of homolysis (kcal/mol) |
| --- | --- | --- |
| C-C | [C]#C + CC(C)c1n[c]c[nH]1 | 144.3 |
| C-C | C#Cc1c[nH][c]n1 + C[CH]C | 108.1 |
| C-C | C#Cc1c[nH]c([CH]C)n1 + [CH3] | 76.5 |
| C-H | [C]#Cc1c[nH]c(C(C)C)n1 + [H] | 127.6 |
| C-H | C#Cc1[c][nH]c(C(C)C)n1 + [H] | 121.0 |
| N-H | C#CC1=C[N]C(C(C)C)=N1 + [H] | 90.9 |
| C-H | C#Cc1c[nH]c([C](C)C)n1 + [H] | 85.4 |
| C-H | C#Cc1c[nH]c(C([CH2])C)n1 + [H] | 101.5 |